**Calculated reaction thermochemistry (gas phase, 298.15 K, ±1.5 to 4 kJ/mol)**

reaction: ΔH (kJ/mol)
SCC#CCCc1ccccc1 + chlorine, ClCl ⇌ SCC#CCC(Cl)c1ccccc1 + hydrogen chloride, Cl: -122
SCC#CCCc1ccccc1 + nitric acid, O[N+](=O)[O-] ⇌ O=[N+]([O-])c1cccc(CCC#CCS)c1 + water, O: -133
SCC#CCCc1ccccc1 + chlorine, ClCl ⇌ SCC#CCCc1cccc(Cl)c1 + hydrogen chloride, Cl: -125
SCC#CCCc1ccccc1 + nitric acid, O[N+](=O)[O-] ⇌ O=[N+]([O-])c1ccccc1CCC#CCS + water, O: -120
SCC#CCCl + chlorine, ClCl ⇌ SC(Cl)C#CCCl + hydrogen chloride, Cl: -103
SCC#CCCl + methane, C ⇌ CC#CCS + chloromethane, CCl: 0
SCC#CCCl + chlorine, ClCl ⇌ SCC#CC(Cl)Cl + hydrogen chloride, Cl: -99
SCC#CCCl + water, O ⇌ OCC#CCS + hydrogen chloride, Cl: 20
acetonitrile, CC#N + water, O ⇌ acetamide, CC(N)=O: -67
acetonitrile, CC#N + chlorine, ClCl ⇌ N#CCCl + hydrogen chloride, Cl: -83
acetonitrile, CC#N + methane, C ⇌ hydrogen cyanide, C#N + ethane, CC: 45
CC(C)CC#N + water, O ⇌ CC(C)CC(N)=O: -68
CC(C)CC#N + chlorine, ClCl ⇌ CC(C)C(Cl)C#N + hydrogen chloride, Cl: -102
CC(C)CC#N + chlorine, ClCl ⇌ CC(C)(Cl)CC#N + hydrogen chloride, Cl: -133
CC(C)CC#N + methane, C ⇌ acetonitrile, CC#N + isobutane, CC(C)C: 11